## Geometry and vibrations of OC[C@H]1O[C@@H]1CO, C4H8O3, calculated (gas phase, Å, at the energy minimum)

Frequencies (harmonic, cm-1): 101, 140, 201, 229, 246, 370, 433, 454, 625, 672, 762, 843, 908, 986, 1013, 1025, 1123, 1127, 1155, 1155, 1218, 1241, 1286, 1328, 1381, 1386, 1432, 1442, 1511, 1511, 1524, 3017, 3017, 3099, 3100, 3153, 3156, 3800, 3801
Zero-point energy: 78.6 kcal/mol
Entropy at 298.15 K (vibrations below 60 cm^-1 counted as 60): 345.9 J/(mol K)
Rotational constants (GHz): 7.181, 1.476, 1.429

15
C4H8O3
O -2.3578 -0.7360 -0.6226
C -1.1763 -1.5023 -0.5719
C 0.0397 -0.6540 -0.3206
O 0.0367 0.5978 -1.0391
C -0.0420 0.6066 0.4023
C 1.1591 1.2144 1.0727
O 2.3640 0.8381 0.4467
H -2.1880 -0.0162 -1.2383
H -1.2933 -2.2233 0.2360
H -1.0299 -2.0598 -1.5023
H 0.9943 -1.1669 -0.3415
H -1.0095 0.9113 0.7842
H 1.2120 0.8755 2.1065
H 1.0438 2.3028 1.0802
H 2.2471 1.0118 -0.4924